Calculated positions (bohr), relaxed positions (bohr), forces (hartree/bohr, ±0.00018) and work on the way back, half of force times distance (hartree), distorted molecules. Atoms in the order of the SMILES, hydrogens last

**C=CC/C=C\C=C\C**

20
positions, relaxed positions, forces, work
C -1.052 -1.799 -7.249 -1.052 -1.799 -7.249 -0.0001 -0.0003 0.0000 0.0000
C -0.586 -0.715 -5.026 -0.586 -0.715 -5.026 -0.0009 0.0003 -0.0001 0.0000
C -0.116 -2.137 -2.616 -0.116 -2.137 -2.616 0.0014 -0.0003 -0.0001 0.0000
C -2.159 -1.629 -0.713 -2.159 -1.629 -0.713 0.0113 0.0020 -0.0014 0.0000
C -1.913 -0.394 1.489 -1.913 -0.394 1.489 -0.1015 -0.0275 -0.0062 0.0000
C -0.123 0.735 2.840 0.393 0.690 2.510 0.1811 -0.0520 -0.1833 0.0781
C 0.486 1.877 4.745 0.486 1.877 4.745 -0.0123 0.0756 0.1510 0.0000
C 2.817 3.017 5.855 2.817 3.017 5.855 0.0009 -0.0042 -0.0081 0.0000
H -1.403 -0.687 -8.925 -1.403 -0.687 -8.925 0.0002 0.0000 0.0001 0.0000
H -1.091 -3.835 -7.444 -1.091 -3.835 -7.444 0.0000 0.0001 0.0000 0.0000
H -0.577 1.330 -4.883 -0.577 1.330 -4.883 0.0002 -0.0001 0.0002 0.0000
H -0.055 -4.157 -3.035 -0.055 -4.157 -3.035 -0.0006 0.0000 0.0001 0.0000
H 1.724 -1.618 -1.853 1.724 -1.618 -1.853 -0.0001 0.0007 0.0010 0.0000
H -4.022 -2.305 -1.231 -4.022 -2.305 -1.231 0.0005 0.0013 0.0019 0.0000
H -3.587 -0.165 2.648 -3.587 -0.165 2.648 -0.0219 -0.0090 -0.0074 0.0000
H 2.116 0.540 1.411 2.116 0.540 1.411 -0.0526 0.0036 0.0320 0.0000
H -1.240 2.028 5.844 -1.240 2.028 5.844 -0.0022 0.0120 0.0237 0.0000
H 4.427 2.774 4.599 4.427 2.774 4.599 0.0000 -0.0009 -0.0017 0.0000
H 3.274 2.149 7.668 3.274 2.149 7.668 -0.0017 -0.0008 -0.0009 0.0000
H 2.562 5.032 6.201 2.562 5.032 6.201 -0.0016 -0.0008 -0.0008 0.0000

Sum of the work: 0.0781 hartree. Energy above the relaxed shape: 0.0951 hartree

**CC#C/C=C\C=N\C(C)=O**

19
positions, relaxed positions, forces, work
C 5.442 -4.974 -0.851 5.576 -5.158 -1.010 0.0105 -0.1085 -0.0093 0.0114
C 4.986 -2.562 -1.533 4.783 -2.548 -1.393 0.0178 -0.0602 0.0189 -0.0009
C 3.946 -0.668 -1.683 4.095 -0.392 -1.713 -0.0574 0.2223 -0.0435 0.0271
C 3.439 2.178 -2.280 3.339 2.153 -2.123 -0.0486 -0.0457 0.0302 0.0054
C 1.019 3.109 -1.671 1.039 3.088 -1.552 0.0636 0.0170 -0.0238 -0.0010
C -0.815 1.572 -0.535 -0.950 1.568 -0.446 -0.1016 0.1090 0.0082 0.0070
N -3.102 2.515 0.106 -3.092 2.547 0.114 0.0745 0.0262 -0.0172 0.0007
C -4.903 0.931 1.028 -4.918 0.849 1.097 0.0263 -0.0559 -0.0716 -0.0004
C -6.421 1.725 2.982 -6.401 1.933 3.256 0.0485 -0.0712 0.1902 0.0191
O -5.383 -1.030 -0.122 -5.299 -1.213 0.192 0.0014 -0.0033 0.0050 0.0011
H 7.413 -5.174 -0.788 7.619 -5.330 -1.157 0.0347 -0.0149 -0.0091 0.0064
H 4.623 -6.329 -2.336 4.719 -6.381 -2.424 0.0153 0.0153 0.0229 -0.0007
H 4.989 -5.731 1.010 4.999 -5.824 0.849 -0.0170 0.0138 0.0011 -0.0008
H 4.900 3.397 -3.080 4.732 3.396 -2.958 -0.0043 -0.0104 0.0026 0.0005
H 0.567 5.141 -2.026 0.608 5.051 -1.918 0.0031 -0.0225 0.0046 0.0013
H -0.799 -0.228 -0.228 -0.564 -0.430 -0.109 0.0264 -0.1129 0.0148 0.0154
H -5.056 2.723 5.088 -5.129 2.737 4.659 -0.0314 -0.0300 -0.0660 0.0151
H -7.443 3.180 2.711 -7.572 3.471 2.548 -0.0784 0.1032 -0.0278 0.0223
H -7.477 0.122 4.051 -7.582 0.481 4.092 0.0164 0.0287 -0.0300 0.0037

Sum of the work: 0.1329 hartree. Energy above the relaxed shape: 0.1466 hartree

**CC(=O)NCCCCO**

22
positions, relaxed positions, forces, work
C 5.523 -1.192 2.096 5.409 -1.254 2.039 -0.0964 -0.0006 0.0307 0.0046
C 3.345 -0.877 0.283 3.189 -0.993 0.272 -0.0619 -0.0627 0.0403 0.0082
O 3.241 0.527 -1.446 3.226 0.522 -1.479 0.0140 0.0443 -0.0417 0.0005
N 1.224 -2.526 0.714 1.186 -2.493 0.775 0.0318 0.0291 -0.0014 -0.0002
C -1.130 -2.545 -0.669 -1.125 -2.490 -0.713 0.0252 0.0358 -0.0606 0.0024
C -3.221 -0.910 0.314 -3.186 -0.803 0.399 0.0064 0.0429 0.0201 0.0033
C -2.465 1.941 0.638 -2.487 1.990 0.608 -0.0494 0.0052 -0.0358 0.0012
C -2.621 3.477 -1.847 -2.650 3.450 -1.865 -0.0395 -0.0366 0.0004 0.0011
O -1.270 2.409 -3.838 -1.205 2.402 -3.851 0.0152 -0.0025 -0.0117 0.0006
H 5.201 -2.781 3.266 5.267 -2.886 3.280 0.0000 -0.0205 0.0087 0.0011
H 6.962 -1.431 0.991 7.125 -1.384 0.920 0.0952 -0.0096 -0.0553 0.0095
H 5.616 0.340 3.343 5.533 0.450 3.185 0.0069 0.0288 0.0103 0.0005
H 1.316 -3.653 2.186 1.306 -3.652 2.271 0.0033 -0.0118 0.0178 0.0007
H -0.646 -1.926 -2.738 -0.643 -1.881 -2.611 -0.0101 -0.0140 0.0384 0.0021
H -1.824 -4.392 -0.723 -1.800 -4.433 -0.814 -0.0054 -0.0333 -0.0030 0.0008
H -4.958 -1.043 -0.801 -4.873 -1.007 -0.775 0.0056 -0.0031 -0.0006 0.0002
H -3.613 -1.506 2.224 -3.673 -1.525 2.273 -0.0079 -0.0084 0.0076 0.0005
H -0.687 2.149 1.397 -0.590 2.179 1.399 0.0438 -0.0007 0.0187 0.0021
H -3.751 2.975 1.901 -3.764 2.907 1.945 -0.0005 -0.0096 0.0020 0.0004
H -2.208 5.405 -1.585 -2.105 5.416 -1.521 0.0123 0.0268 0.0079 0.0010
H -4.669 3.447 -2.478 -4.603 3.458 -2.528 0.0206 -0.0009 0.0059 0.0005
H 0.482 2.136 -3.346 0.464 2.025 -3.206 -0.0093 0.0013 0.0014 0.0001

Sum of the work: 0.0412 hartree. Energy above the relaxed shape: 0.0411 hartree

**C[S@](=O)CC(=O)OC(=O)CB(O)O**

22
positions, relaxed positions, forces, work
C 0.361 -5.095 1.429 0.389 -5.071 1.459 0.0290 0.0120 0.0006 0.0006
S -1.663 -4.330 -1.169 -1.623 -4.331 -1.157 0.0218 0.0112 -0.0211 0.0003
O -0.109 -2.742 -3.027 -0.099 -2.749 -2.923 -0.0165 -0.0165 0.0233 0.0012
C -3.756 -2.168 0.451 -3.784 -2.187 0.481 -0.0197 0.0073 -0.0098 0.0001
C -2.420 0.331 1.015 -2.420 0.234 1.050 0.0326 -0.0376 0.0708 0.0031
O -0.959 0.673 2.815 -0.997 0.532 2.796 -0.0260 -0.0146 -0.0320 0.0018
O -2.882 2.034 -0.618 -2.877 1.982 -0.726 -0.0359 0.0115 -0.0487 0.0022
C -1.393 4.141 -0.662 -1.260 4.157 -0.604 0.0507 0.0372 0.0072 0.0039
O -2.016 6.028 0.420 -1.961 5.982 0.489 -0.0049 -0.0105 -0.0093 -0.0002
C 1.159 3.749 -1.998 1.120 3.742 -2.024 -0.0370 0.0100 0.0012 0.0007
B 3.170 2.312 -0.311 3.242 2.341 -0.336 0.0031 0.0124 -0.0147 0.0005
O 4.625 3.640 1.274 4.607 3.652 1.400 0.0145 0.0000 0.0188 0.0011
O 3.828 -0.059 -0.846 3.817 -0.117 -0.665 0.0112 -0.0120 0.0144 0.0016
H 1.901 -6.358 0.781 1.859 -6.286 0.696 -0.0128 0.0063 -0.0024 0.0006
H 1.278 -3.354 2.178 1.199 -3.349 2.236 -0.0098 -0.0104 -0.0053 0.0002
H -0.686 -6.038 2.891 -0.712 -6.093 2.865 -0.0078 -0.0035 0.0053 0.0001
H -5.403 -1.946 -0.902 -5.363 -1.881 -0.794 0.0207 0.0025 0.0171 0.0014
H -4.418 -3.138 2.156 -4.394 -3.114 2.210 0.0032 0.0053 -0.0019 0.0001
H 0.878 2.609 -3.664 0.710 2.610 -3.690 -0.0044 -0.0031 -0.0068 0.0005
H 1.815 5.626 -2.588 1.834 5.587 -2.593 -0.0002 -0.0057 0.0052 0.0001
H 4.136 5.343 1.583 4.064 5.364 1.602 -0.0033 0.0027 -0.0015 0.0001
H 2.599 -1.028 -1.751 2.646 -1.002 -1.765 -0.0085 -0.0045 -0.0105 -0.0002

Sum of the work: 0.0196 hartree. Energy above the relaxed shape: 0.0196 hartree